Bonds broken and formed, computed (isolated molecules, 298.15 K, bond dissociation enthalpies in kJ/mol, ±1.9 kJ/mol)

CC(CO)CO + ClCl → Cl + CC(CO)C(O)Cl; broken H-C in CC(CO)CO 392.2, Cl-Cl in ClCl 242.0; formed H-Cl in Cl 431.1, C-Cl in CC(CO)C(O)Cl 353.2; ΔH 634.2 - 784.3 = -150.1 kJ/mol